Enthalpies of homolysis (computed, gas phase, 298.15 K, ±0.5 kcal/mol)

CS(=O)C1C=CC1

bond: radicals formed | enthalpy of homolysis (kcal/mol)
C-S: methyl radical, [CH3] + O=[S]C1C=CC1 | 54.4
C-S: C[S]=O + [CH]1C=CC1 | 45.9
C-H: [CH2]S(=O)C1C=CC1 + hydrogen atom, [H] | 101.0
C-H: CS(=O)[C]1C=CC1 + hydrogen atom, [H] | 91.7
C-H: CS(=O)C1[C]=CC1 + hydrogen atom, [H] | 112.4
C-H: CS(=O)C1C=[C]C1 + hydrogen atom, [H] | 112.2
C-H: CS(=O)C1[CH]C=C1 + hydrogen atom, [H] | 91.2

CSC1=CC(O)C1

C-S: methyl radical, [CH3] + OC1C=C([S])C1 | 69.5
C-S: C[S] + OC1C=[C]C1 | 90.6
C-O: CSC1=C[CH]C1 + hydroxyl radical, [OH] | 87.0
C-H: [CH2]SC1=CC(O)C1 + hydrogen atom, [H] | 95.2
C-H: CSC1=[C]C(O)C1 + hydrogen atom, [H] | 112.9
C-H: CSC1=C[C](O)C1 + hydrogen atom, [H] | 89.2
O-H: CSC1=CC([O])C1 + hydrogen atom, [H] | 104.6
C-H: CSC1=CC(O)[CH]1 + hydrogen atom, [H] | 92.5

CSC1=CC(c2cccs2)C1

C-S: methyl radical, [CH3] + [S]C1=CC(c2cccs2)C1 | 68.1
C-S: C[S] + [C]1=CC(c2cccs2)C1 | 90.9
C-C: CSC1=C[CH]C1 + [c]1cccs1 | 99.2
C-H: [CH2]SC1=CC(c2cccs2)C1 + hydrogen atom, [H] | 95.2
C-H: CSC1=[C]C(c2cccs2)C1 + hydrogen atom, [H] | 113.2
C-H: CSC1=C[C](c2cccs2)C1 + hydrogen atom, [H] | 79.0
C-H: CSC1=CC(c2[c]ccs2)C1 + hydrogen atom, [H] | 115.3
C-H: CSC1=CC(c2c[c]cs2)C1 + hydrogen atom, [H] | 115.0
C-H: CSC1=CC(c2cc[c]s2)C1 + hydrogen atom, [H] | 117.4
C-H: CSC1=CC(c2cccs2)[CH]1 + hydrogen atom, [H] | 93.0

CSC1C=C(C#N)C1

C-S: methyl radical, [CH3] + N#CC1=CC([S])C1 | 74.8
C-S: C[S] + N#CC1=C[CH]C1 | 61.0
C-C: CSC1C=[C]C1 + [C]#N | 134.0
C-H: [CH2]SC1C=C(C#N)C1 + hydrogen atom, [H] | 93.8
C-H: CS[C]1C=C(C#N)C1 + hydrogen atom, [H] | 80.7
C-H: CSC1[C]=C(C#N)C1 + hydrogen atom, [H] | 113.3
C-H: CSC1[CH]C(C#N)=C1 + hydrogen atom, [H] | 92.5

CSC1C=C(C2CC2)C1

C-S: methyl radical, [CH3] + [S]C1C=C(C2CC2)C1 | 73.6
C-S: C[S] + [CH]1C=C(C2CC2)C1 | 64.3
C-C: CSC1C=[C]C1 + [CH]1CC1 | 113.9
C-H: [CH2]SC1C=C(C2CC2)C1 + hydrogen atom, [H] | 93.1
C-H: CS[C]1C=C(C2CC2)C1 + hydrogen atom, [H] | 86.4
C-H: CSC1[C]=C(C2CC2)C1 + hydrogen atom, [H] | 112.0
C-H: CSC1C=C([C]2CC2)C1 + hydrogen atom, [H] | 95.2
C-H: CSC1C=C(C2[CH]C2)C1 + hydrogen atom, [H] | 108.8
C-H: CSC1[CH]C(C2CC2)=C1 + hydrogen atom, [H] | 90.4

CSC1C=C(CC(C)=O)C1

C-S: methyl radical, [CH3] + CC(=O)CC1=CC([S])C1 | 74.4
C-S: C[S] + CC(=O)CC1=C[CH]C1 | 66.0
C-C: CSC1C=[C]C1 + [CH2]C(C)=O | 98.8
C-C: [CH2]C1=CC(SC)C1 + acetyl radical, C[C]=O | 68.8
C-C: CSC1C=C(C[C]=O)C1 + methyl radical, [CH3] | 84.7
C-H: [CH2]SC1C=C(CC(C)=O)C1 + hydrogen atom, [H] | 94.5
C-H: CS[C]1C=C(CC(C)=O)C1 + hydrogen atom, [H] | 87.1
C-H: CSC1[C]=C(CC(C)=O)C1 + hydrogen atom, [H] | 111.8
C-H: CSC1C=C([CH]C(C)=O)C1 + hydrogen atom, [H] | 80.7
C-H: [CH2]C(=O)CC1=CC(SC)C1 + hydrogen atom, [H] | 96.6
C-H: CSC1[CH]C(CC(C)=O)=C1 + hydrogen atom, [H] | 91.9

CSC1C=CC1

C-S: methyl radical, [CH3] + [S]C1C=CC1 | 73.9
C-S: C[S] + [CH]1C=CC1 | 64.9
C-H: [CH2]SC1C=CC1 + hydrogen atom, [H] | 93.2
C-H: CS[C]1C=CC1 + hydrogen atom, [H] | 85.6
C-H: CSC1[C]=CC1 + hydrogen atom, [H] | 112.1
C-H: CSC1C=[C]C1 + hydrogen atom, [H] | 111.8
C-H: CSC1[CH]C=C1 + hydrogen atom, [H] | 90.5

C[Si](C)(C)C1=CC(CCl)C1

C-Si: methyl radical, [CH3] + C[Si](C)C1=CC(CCl)C1 | 90.7
C-Si: C[Si](C)C + ClCC1C=[C]C1 | 103.5
C-C: C[Si](C)(C)C1=C[CH]C1 + [CH2]Cl | 78.3
C-Cl: [CH2]C1C=C([Si](C)(C)C)C1 + chlorine atom, [Cl] | 84.2
C-H: [CH2][Si](C)(C)C1=CC(CCl)C1 + hydrogen atom, [H] | 100.7
C-H: C[Si](C)(C)C1=[C]C(CCl)C1 + hydrogen atom, [H] | 110.2
C-H: C[Si](C)(C)C1=C[C](CCl)C1 + hydrogen atom, [H] | 87.4
C-H: C[Si](C)(C)C1=CC([CH]Cl)C1 + hydrogen atom, [H] | 96.4
C-H: C[Si](C)(C)C1=CC(CCl)[CH]1 + hydrogen atom, [H] | 91.3